Distorted molecules: calculated positions (Å) and forces (meV/Å, ±9); atoms in the order of the SMILES, hydrogens last

CSOC(=O)CC(=O)O:

Energy above the relaxed shape: 258 meV

atom x y z Fx Fy Fz
C1 1.375 -2.388 -0.030 50 -55 -38
S2 2.142 -1.171 -1.089 793 -880 -285
O3 1.376 0.183 -0.604 -3247 715 -681
C4 -0.045 0.239 -1.060 1236 -145 294
O5 -0.594 -0.592 -1.721 876 526 585
C6 -0.692 1.488 -0.520 275 -78 54
C7 -1.098 1.278 0.917 27 -68 87
O8 -0.987 0.252 1.531 -10 21 -46
O9 -1.623 2.401 1.435 -15 15 4
H10 1.990 -3.282 -0.138 -33 -14 20
H11 0.359 -2.599 -0.352 -22 -6 41
H12 1.398 -2.056 1.004 5 11 19
H13 -1.582 1.712 -1.105 33 -35 -21
H14 -0.013 2.336 -0.572 18 -15 2
H15 -1.874 2.194 2.345 15 7 -35

Bond to hydrogen, length, relaxed length, force on H away from its neighbour:
C1–H10 1.090 1.090 -9
C1–H11 1.086 1.086 10
C1–H12 1.086 1.086 22
C6–H13 1.088 1.088 -23
C6–H14 1.088 1.088 -1
O9–H15 0.966 0.966 -38

COCBCc1ccncc1:

Energy above the relaxed shape: 151 meV

atom x y z Fx Fy Fz
C1 -2.280 -2.175 -1.080 11 -31 -14
O2 -1.727 -0.915 -1.373 -134 89 114
C3 -2.057 0.036 -0.368 -2088 -202 396
B4 -1.174 0.014 0.926 -122 -16 45
C5 0.151 -0.815 1.021 19 9 7
C6 1.140 0.221 0.534 -15 -20 -14
C7 1.841 1.036 1.419 15 16 -10
C8 2.704 2.001 0.915 10 4 43
N9 2.903 2.216 -0.387 4 7 -11
C10 2.215 1.442 -1.230 -15 -22 -7
C11 1.329 0.449 -0.829 6 19 18
H12 -3.374 -2.132 -1.078 16 24 3
H13 -1.951 -2.866 -1.852 8 4 -2
H14 -1.950 -2.546 -0.104 -1 3 2
H15 -3.235 -0.025 -0.100 2399 143 -525
H16 -1.924 1.028 -0.818 -109 -9 0
H17 -1.456 0.775 1.802 7 2 -11
H18 0.408 -1.115 2.036 -12 -1 -13
H19 0.172 -1.677 0.357 2 -9 -5
H20 1.726 0.915 2.488 2 0 9
H21 3.264 2.634 1.593 -11 -10 -16
H22 2.379 1.626 -2.284 5 4 -8
H23 0.789 -0.136 -1.561 1 -4 -1

Bond to hydrogen, length, relaxed length, force on H away from its neighbour:
C1–H12 1.095 1.095 -15
C1–H13 1.087 1.087 1
C1–H14 1.095 1.095 0
C3–H15 1.210 1.100 -2460
C3–H16 1.097 1.097 -21
B4–H17 1.194 1.194 -8
C5–H18 1.089 1.089 -15
C5–H19 1.088 1.088 10
C7–H20 1.082 1.082 9
C8–H21 1.084 1.084 -22
C10–H22 1.082 1.082 9
C11–H23 1.082 1.082 2